Proton affinities of O=C(Oc1snnc1Cl)c1ccccc1 (calculated, isolated molecules, 298.15 K, ±0.6 kcal/mol)

ion formed,atom,proton affinity (kcal/mol)
O=C(Oc1sn[nH+]c1Cl)c1ccccc1,N,212.6
O=C(Oc1s[nH+]nc1Cl)c1ccccc1,N,211.9
[OH+]=C(Oc1snnc1Cl)c1ccccc1,O,186.9